Calculated proton affinities (gas phase, 298.15 K, machine-learned potential, ±0.5 kcal/mol)

**CC(C)(C)CC=CC#N**

ion formed: atom, proton affinity (kcal/mol)
- CC(C)(C)CC=CC#[NH+]: N, 194.9

**CC(C)(C)CCS**

- CC(C)(C)CC[SH2+]: S, 192.8

**CS(=O)C(O)C=CCN**

- CS(=O)C(O)C=CC[NH3+]: N, 230.5

**ON=Cc1cncnc1**

- ON=Cc1cnc[nH+]c1: N, 213.3
- [OH2+]N=Cc1cncnc1: O, 172.3